# Heats of reaction, computed (isolated molecules, 298.15 K, from a machine-learned potential, ±0.04 eV)

reaction,heat of reaction (eV),ΔG (eV)
Fc1ccc(C(Cl)Cc2ccco2)cc1 + O ⇌ OC(Cc1ccco1)c1ccc(F)cc1 + Cl,0.174,0.190
Fc1ccc(C(Cl)Cc2ccco2)cc1 + O[N+](=O)[O-] ⇌ O=[N+]([O-])c1cc(C(Cl)Cc2ccco2)ccc1F + O,-1.014,-0.937
Fc1ccc(C(Cl)Cc2ccco2)cc1 + ClCl ⇌ Fc1ccc(C(Cl)(Cl)Cc2ccco2)cc1 + Cl,-1.091,-1.040
Fc1ccc(C(Cl)Cc2ccco2)cc1 + C ⇌ Cc1ccc(F)cc1 + ClCCc1ccco1,0.215,0.048